Reaction enthalpies from bond strengths (calculated, isolated molecules, 298.15 K, bond dissociation enthalpies in kJ/mol, machine-learned potential, ±2 kJ/mol)

CC(=O)c1cncc(C(=O)O)c1 + S (hydrogen sulfide) -> O=C(O)c1cncc(S)c1 + CC=O (acetaldehyde)
Broken: C-C in CC(=O)c1cncc(C(=O)O)c1 408, S-H in S (hydrogen sulfide) 380
Formed: C-S in O=C(O)c1cncc(S)c1 368, C-H in CC=O (acetaldehyde) 373
ΔH = 788 - 741 = 47 kJ/mol